Enthalpies of homolysis (calculated, isolated molecules, 298.15 K, machine-learned potential, ±0.5 kcal/mol):

**N#CCC1CCC1 (cyanomethylcyclobutane)**

| bond | radicals formed | enthalpy of homolysis (kcal/mol) |
| --- | --- | --- |
| C-C | [C]#N + [CH2]C1CCC1 | 120.9 |
| C-H | N#CCC1[CH]CC1 + [H] (hydrogen atom) | 100.9 |
| C-H | N#CCC1C[CH]C1 + [H] (hydrogen atom) | 100.6 |
| C-H | N#CC[C]1CCC1 + [H] (hydrogen atom) | 99.8 |
| C-H | N#C[CH]C1CCC1 + [H] (hydrogen atom) | 92.2 |
| C-C | [CH2]C#N + [CH]1CCC1 | 84.9 |

**CC(C)(C)c1cc(N)cc(N)n1**

| bond | radicals formed | enthalpy of homolysis (kcal/mol) |
| --- | --- | --- |
| C-H | CC(C)(C)c1cc(N)[c]c(N)n1 + [H] (hydrogen atom) | 114.1 |
| C-H | CC(C)(C)c1[c]c(N)cc(N)n1 + [H] (hydrogen atom) | 113.6 |
| C-N | CC(C)(C)c1c[c]cc(N)n1 + [NH2] (amino radical) | 105.8 |
| C-N | CC(C)(C)c1cc(N)c[c]n1 + [NH2] (amino radical) | 104.3 |
| C-H | [CH2]C(C)(C)c1cc(N)cc(N)n1 + [H] (hydrogen atom) | 102.2 |
| C-C | C[C](C)C (tert-butyl radical) + Nc1c[c]nc(N)c1 | 96.2 |
| N-H | CC(C)(C)c1cc([NH])cc(N)n1 + [H] (hydrogen atom) | 95.7 |
| N-H | CC(C)(C)c1cc(N)cc([NH])n1 + [H] (hydrogen atom) | 95.3 |
| C-C | [CH3] (methyl radical) + C[C](C)c1cc(N)cc(N)n1 | 76.7 |

**CS(=O)c1cc(-c2ccc(Cl)cc2)no1**

| bond | radicals formed | enthalpy of homolysis (kcal/mol) |
| --- | --- | --- |
| C-C | CS(=O)c1c[c]no1 + Clc1cc[c]cc1 | 124.2 |
| C-H | CS(=O)c1[c]c(-c2ccc(Cl)cc2)no1 + [H] (hydrogen atom) | 122.6 |
| C-H | CS(=O)c1cc(-c2c[c]c(Cl)cc2)no1 + [H] (hydrogen atom) | 114.7 |
| C-H | CS(=O)c1cc(-c2[c]cc(Cl)cc2)no1 + [H] (hydrogen atom) | 113.0 |
| C-H | [CH2]S(=O)c1cc(-c2ccc(Cl)cc2)no1 + [H] (hydrogen atom) | 103.1 |
| C-Cl | CS(=O)c1cc(-c2cc[c]cc2)no1 + [Cl] (chlorine atom) | 97.0 |
| C-S | C[S]=O + Clc1ccc(-c2c[c]on2)cc1 | 67.8 |
| C-S | [CH3] (methyl radical) + O=[S]c1cc(-c2ccc(Cl)cc2)no1 | 52.6 |

**C=CCc1ncon1**

| bond | radicals formed | enthalpy of homolysis (kcal/mol) |
| --- | --- | --- |
| C-H | C=CCc1n[c]on1 + [H] (hydrogen atom) | 118.7 |
| C-H | [CH]=CCc1ncon1 + [H] (hydrogen atom) | 111.5 |
| C-H | C=[C]Cc1ncon1 + [H] (hydrogen atom) | 109.2 |
| C-C | [CH2]C=C (allyl radical) + [c]1ncon1 | 97.8 |
| C-C | [CH]=C (vinyl radical) + [CH2]c1ncon1 | 91.9 |
| C-H | C=C[CH]c1ncon1 + [H] (hydrogen atom) | 79.5 |

**CC(=O)C1CCC(C(N)=O)CC1**

| bond | radicals formed | enthalpy of homolysis (kcal/mol) |
| --- | --- | --- |
| N-H | CC(=O)C1CCC(C([NH])=O)CC1 + [H] (hydrogen atom) | 112.2 |
| C-H | CC(=O)C1C[CH]C(C(N)=O)CC1 + [H] (hydrogen atom) | 99.8 |
| C-H | CC(=O)C1[CH]CC(C(N)=O)CC1 + [H] (hydrogen atom) | 99.2 |
| C-N | CC(=O)C1CCC([C]=O)CC1 + [NH2] (amino radical) | 98.6 |
| C-H | [CH2]C(=O)C1CCC(C(N)=O)CC1 + [H] (hydrogen atom) | 97.3 |
| C-H | CC(=O)C1CC[C](C(N)=O)CC1 + [H] (hydrogen atom) | 92.8 |
| C-H | CC(=O)[C]1CCC(C(N)=O)CC1 + [H] (hydrogen atom) | 89.4 |
| C-C | CC(=O)C1CC[CH]CC1 + N[C]=O | 86.7 |
| C-C | [CH3] (methyl radical) + NC(=O)C1CCC([C]=O)CC1 | 84.1 |
| C-C | C[C]=O (acetyl radical) + NC(=O)C1CC[CH]CC1 | 82.7 |

**CC(=O)COC(=O)NCCl**

| bond | radicals formed | enthalpy of homolysis (kcal/mol) |
| --- | --- | --- |
| N-H | CC(=O)COC(=O)[N]CCl + [H] (hydrogen atom) | 110.7 |
| C-N | CC(=O)CO[C]=O + [NH]CCl | 103.2 |
| C-O | CC(=O)C[O] + O=[C]NCCl | 100.3 |
| C-H | [CH2]C(=O)COC(=O)NCCl + [H] (hydrogen atom) | 96.8 |
| C-H | CC(=O)COC(=O)N[CH]Cl + [H] (hydrogen atom) | 95.9 |
| C-N | CC(=O)COC([NH])=O + [CH2]Cl | 95.6 |
| C-H | CC(=O)[CH]OC(=O)NCCl + [H] (hydrogen atom) | 93.8 |
| C-C | [CH3] (methyl radical) + O=[C]COC(=O)NCCl | 85.7 |
| C-O | [CH2]C(C)=O + [O]C(=O)NCCl | 83.7 |
| C-C | C[C]=O (acetyl radical) + [CH2]OC(=O)NCCl | 82.0 |
| C-Cl | [CH2]NC(=O)OCC(C)=O + [Cl] (chlorine atom) | 79.1 |

**CC(=O)Oc1cocc1C1CC1**

| bond | radicals formed | enthalpy of homolysis (kcal/mol) |
| --- | --- | --- |
| C-H | CC(=O)Oc1[c]occ1C1CC1 + [H] (hydrogen atom) | 120.8 |
| C-C | CC(=O)Oc1[c]coc1 + [CH]1CC1 | 120.6 |
| C-H | CC(=O)Oc1co[c]c1C1CC1 + [H] (hydrogen atom) | 119.7 |
| C-H | CC(=O)Oc1cocc1C1[CH]C1 + [H] (hydrogen atom) | 108.8 |
| C-O | CC([O])=O + [c]1cocc1C1CC1 | 104.2 |
| C-H | CC(=O)Oc1cocc1[C]1CC1 + [H] (hydrogen atom) | 99.1 |
| C-H | [CH2]C(=O)Oc1cocc1C1CC1 + [H] (hydrogen atom) | 98.1 |
| C-C | [CH3] (methyl radical) + O=[C]Oc1cocc1C1CC1 | 95.1 |
| C-O | C[C]=O (acetyl radical) + [O]c1cocc1C1CC1 | 70.5 |

**Cc1cnc(C)nc1**

| bond | radicals formed | enthalpy of homolysis (kcal/mol) |
| --- | --- | --- |
| C-H | Cc1[c]nc(C)nc1 + [H] (hydrogen atom) | 105.4 |
| C-C | [CH3] (methyl radical) + Cc1nc[c]cn1 | 105.4 |
| C-C | Cc1cn[c]nc1 + [CH3] (methyl radical) | 102.7 |
| C-H | [CH2]c1ncc(C)cn1 + [H] (hydrogen atom) | 92.1 |
| C-H | [CH2]c1cnc(C)nc1 + [H] (hydrogen atom) | 90.3 |